Reaction enthalpies from bond strengths, calculated (gas phase, 298.15 K, bond dissociation enthalpies in kJ/mol, ±2 kJ/mol)

CCC1CN(O)CCO1 + chloromethane (CCl) → methane (C) + CC(Cl)C1CN(O)CCO1
Broken: H-C in CCC1CN(O)CCO1 418.6, C-Cl in chloromethane (CCl) 349.7
Formed: H-C in methane (C) 438.0, C-Cl in CC(Cl)C1CN(O)CCO1 354.4
ΔH = 768.3 - 792.4 = -24.1 kJ/mol

NN1CCOCC1 + chlorine (ClCl) → NCl + ClN1CCOCC1
Broken: N-N in NN1CCOCC1 267.1, Cl-Cl in chlorine (ClCl) 242.0
Formed: N-Cl in NCl 256.4, N-Cl in ClN1CCOCC1 244.7
ΔH = 509.1 - 501.1 = 8.0 kJ/mol

Cc1ccc2nc[nH]c2c1 + chlorine (ClCl) → hydrogen chloride (Cl) + Cc1ccc2nc[nH]c2c1Cl
Broken: H-C in Cc1ccc2nc[nH]c2c1 474.1, Cl-Cl in chlorine (ClCl) 242.0
Formed: H-Cl in hydrogen chloride (Cl) 431.1, C-Cl in Cc1ccc2nc[nH]c2c1Cl 413.7
ΔH = 716.1 - 844.8 = -128.7 kJ/mol

CC(Cl)P(C)C + chloromethane (CCl) → CP(C)C(C)(C)Cl + hydrogen chloride (Cl)
Broken: C-H in CC(Cl)P(C)C 391.0, C-Cl in chloromethane (CCl) 349.7
Formed: C-C in CP(C)C(C)(C)Cl 352.7, H-Cl in hydrogen chloride (Cl) 431.1
ΔH = 740.7 - 783.8 = -43.1 kJ/mol